## Vibrations, calculated (isolated molecules, harmonic)

### O=C(O)CNC(=O)c1ccccc1, C9H9NO3

Vibrational wavenumbers, cm⁻¹: 25, 51, 64, 75, 125, 191, 222, 261, 322, 404, 411, 459, 487, 521, 548, 625, 632, 654, 684, 701, 720, 813, 849, 863, 947, 948, 996, 1013, 1018, 1024, 1048, 1097, 1113, 1175, 1180, 1196, 1212, 1245, 1276, 1327, 1338, 1354, 1442, 1481, 1496, 1525, 1559, 1630, 1653, 1727, 1818, 3053, 3089, 3180, 3188, 3198, 3208, 3215, 3635, 3773
Zero-point energy: 107.3 kcal/mol
Entropy at 298.15 K (vibrations below 60 cm^-1 counted as 60): 454.9 J/(mol K)
Rotational constants (GHz): 2.133, 0.361, 0.313

### O=C[C@@H](F)NC(=O)c1ccccc1, C9H8FNO2

Vibrational wavenumbers, cm⁻¹: 32, 52, 82, 95, 122, 165, 236, 253, 334, 399, 410, 420, 495, 518, 562, 625, 660, 700, 701, 721, 814, 863, 868, 894, 950, 997, 1015, 1018, 1033, 1048, 1065, 1101, 1128, 1176, 1200, 1226, 1278, 1330, 1351, 1356, 1383, 1410, 1483, 1526, 1552, 1631, 1653, 1754, 1791, 3006, 3094, 3184, 3190, 3200, 3210, 3216, 3616
Zero-point energy: 98.9 kcal/mol
Entropy at 298.15 K (vibrations below 60 cm^-1 counted as 60): 450.3 J/(mol K)
Rotational constants (GHz): 1.752, 0.409, 0.365